Distorted molecules, computed positions (Å), relaxed positions (Å), forces (kcal/mol/Å, ±0.2) and work on the way back, half of force times distance (kcal/mol). Atoms in the order of the SMILES, hydrogens last

C#C[C@H]1C=C[C@H](C(C)=O)C=C1

atom x y z x0 y0 z0 Fx Fy Fz work
C1 2.080 -2.909 1.703 2.264 -2.930 1.824 344.0 -341.6 91.4 40.8
C2 1.351 -2.091 1.679 1.469 -2.087 1.497 -231.6 285.3 -86.7 -5.2
C3 0.536 -1.000 1.006 0.506 -1.056 1.085 -2.3 -106.7 31.1 4.3
C4 1.216 0.232 0.897 1.202 0.256 0.835 -40.1 38.2 -118.6 4.4
C5 0.993 1.002 -0.174 0.987 1.004 -0.245 -38.6 0.8 -72.0 2.7
C6 -0.099 0.521 -1.590 0.029 0.638 -1.338 -46.9 30.7 327.1 40.0
C7 -1.134 1.628 -1.441 -1.175 1.589 -1.393 133.9 -195.7 389.4 10.4
C8 -1.798 1.992 0.006 -1.864 1.898 -0.091 -32.6 -73.8 -62.5 7.6
O9 -1.521 2.053 -2.321 -1.551 2.045 -2.448 -180.6 219.3 -413.1 28.1
C10 -0.531 -0.755 -1.060 -0.490 -0.764 -1.190 -105.2 60.1 -297.6 16.9
C11 -0.354 -1.568 -0.183 -0.287 -1.517 -0.111 140.9 99.2 175.4 13.6
H12 3.061 -3.631 2.199 2.965 -3.675 2.110 -89.1 56.1 -50.4 5.3
H13 -0.070 -0.966 1.835 -0.187 -0.921 1.926 -64.9 27.6 39.7 6.2
H14 1.898 0.647 1.475 1.913 0.573 1.587 65.7 23.1 81.7 4.2
H15 1.349 2.006 -0.412 1.525 1.937 -0.356 10.8 -8.3 15.8 1.7
H16 0.505 0.641 -2.273 0.512 0.743 -2.312 122.1 10.3 -172.5 4.3
H17 -1.221 2.742 0.405 -1.263 2.615 0.469 32.6 34.2 33.0 -1.8
H18 -1.683 0.933 0.576 -1.954 1.001 0.522 -25.6 66.6 -17.5 6.2
H19 -2.835 2.513 -0.344 -2.842 2.325 -0.289 49.3 -44.6 30.9 4.9
H20 -1.166 -1.124 -2.055 -1.070 -1.154 -2.016 19.0 -2.5 56.0 2.0
H21 -0.568 -2.454 0.001 -0.687 -2.521 -0.065 -60.8 -178.3 19.2 9.0

Sum of the work: 205.4 kcal/mol. Energy above the relaxed shape: 217.8 kcal/mol

CC(C)[C@H]1CC[C@@H](C(=O)O)CC1

atom x y z x0 y0 z0 Fx Fy Fz work
C1 -2.286 -1.342 -1.574 -2.287 -1.352 -1.559 -16.2 -26.5 41.7 0.5
C2 -1.773 -0.058 -0.956 -1.779 -0.055 -0.936 -17.0 11.9 36.1 0.4
C3 -2.176 1.134 -1.842 -2.175 1.115 -1.833 -7.2 -11.3 2.3 0.1
C4 -0.268 -0.102 -0.654 -0.265 -0.094 -0.674 8.1 3.8 -11.8 0.1
C5 0.224 1.207 0.011 0.234 1.199 -0.024 22.1 -6.6 -57.9 1.2
C6 1.731 1.181 0.269 1.733 1.167 0.254 1.6 -7.1 -26.5 0.3
C7 2.123 -0.026 1.100 2.116 -0.019 1.140 -1.7 1.2 42.2 0.9
C8 1.621 0.112 2.547 1.605 0.143 2.554 6.7 38.5 5.9 0.6
O9 1.019 -0.688 3.214 1.013 -0.686 3.195 9.3 9.5 -8.1 0.1
O10 1.963 1.404 3.063 1.918 1.352 3.071 -28.3 -49.6 21.4 2.0
C11 1.625 -1.328 0.518 1.625 -1.321 0.519 -13.6 3.1 7.3 0.0
C12 0.132 -1.311 0.224 0.132 -1.287 0.198 -3.0 -13.2 -40.6 0.4
H13 -2.130 -2.231 -0.868 -2.162 -2.207 -0.900 -7.9 28.2 -24.3 0.9
H14 -3.362 -1.270 -1.799 -3.348 -1.270 -1.795 8.3 -0.8 3.6 0.1
H15 -1.785 -1.558 -2.478 -1.756 -1.561 -2.491 15.1 -6.3 -25.6 0.4
H16 -2.291 0.047 0.063 -2.272 0.074 0.035 12.4 0.2 -28.2 0.5
H17 -3.250 1.092 -2.064 -3.244 1.083 -2.048 4.8 -0.2 2.9 0.0
H18 -1.663 1.052 -2.797 -1.643 1.061 -2.785 3.8 3.2 -2.9 0.0
H19 -1.974 2.104 -1.399 -1.960 2.081 -1.381 2.5 0.1 0.6 0.0
H20 0.249 -0.186 -1.649 0.237 -0.196 -1.648 -4.6 -0.8 15.9 0.0
H21 -0.302 1.343 0.897 -0.311 1.352 0.916 -22.8 8.2 41.5 0.5
H22 0.013 2.070 -0.653 0.014 2.057 -0.656 0.5 -11.0 9.8 0.1
H23 2.276 1.048 -0.710 2.270 1.062 -0.692 -12.6 9.2 18.5 0.3
H24 2.026 2.120 0.729 2.058 2.102 0.709 6.1 -2.7 0.1 0.1
H25 3.209 -0.045 1.228 3.206 -0.043 1.237 0.8 -1.0 -4.0 0.0
H26 1.579 1.355 3.987 1.579 1.348 3.974 15.7 5.6 -31.7 0.2
H27 2.175 -1.479 -0.373 2.188 -1.481 -0.403 10.9 -6.2 -26.9 0.5
H28 1.838 -2.170 1.156 1.840 -2.157 1.183 4.9 -3.7 9.7 0.1
H29 -0.147 -2.262 -0.326 -0.133 -2.221 -0.296 9.1 23.3 16.6 0.8
H30 -0.429 -1.296 1.139 -0.434 -1.248 1.132 -7.8 1.0 12.7 0.0

Sum of the work: 10.9 kcal/mol. Energy above the relaxed shape: 11.1 kcal/mol

CP(C)CNC(=O)CC(N)=O

atom x y z x0 y0 z0 Fx Fy Fz work
C1 -0.530 1.488 2.213 -0.523 1.531 2.221 51.4 11.3 -0.5 0.4
P2 -1.772 1.781 0.984 -1.783 1.731 0.899 -21.2 -43.8 -55.7 3.6
C3 -2.278 -0.101 0.547 -2.229 -0.030 0.651 84.2 40.5 195.8 13.7
C4 -0.673 1.980 -0.538 -0.665 1.987 -0.562 -22.2 23.5 10.4 -0.1
N5 0.308 0.992 -0.757 0.361 0.989 -0.765 49.9 -3.6 37.0 1.2
C6 0.154 0.028 -1.629 0.199 -0.022 -1.644 9.2 -79.1 -46.9 2.5
O7 -0.769 -0.137 -2.435 -0.738 -0.122 -2.418 18.5 13.2 22.5 0.6
C8 1.395 -1.083 -1.676 1.326 -1.053 -1.653 -55.4 35.3 63.8 3.2
C9 1.831 -1.553 -0.234 1.762 -1.503 -0.275 -49.1 2.2 -144.5 4.7
N10 1.726 -2.842 -0.052 1.742 -2.838 -0.064 39.9 -33.4 102.5 -0.4
O11 2.139 -0.729 0.526 2.119 -0.716 0.588 42.3 72.5 99.1 3.1
H12 -0.031 2.480 2.351 -0.013 2.479 2.391 -7.1 -15.9 3.8 0.0
H13 -1.042 1.248 3.115 -1.028 1.256 3.146 -1.9 -7.2 19.7 0.3
H14 0.293 0.755 1.983 0.215 0.761 1.990 -22.9 10.3 4.7 0.9
H15 -2.787 -0.131 -0.261 -2.823 -0.137 -0.256 -80.4 -10.5 -122.2 1.2
H16 -2.824 -0.384 1.526 -2.827 -0.362 1.499 8.0 4.2 -42.6 0.6
H17 -1.353 -0.689 0.582 -1.347 -0.668 0.573 -5.8 2.8 -10.9 0.1
H18 -0.229 2.963 -0.498 -0.201 2.968 -0.451 8.1 7.9 3.9 0.2
H19 -1.301 2.000 -1.417 -1.285 2.008 -1.457 -8.5 -2.8 -3.0 0.0
H20 1.127 0.843 -0.119 1.102 0.877 -0.087 -27.8 9.3 -16.1 0.2
H21 2.133 -0.537 -2.169 2.197 -0.597 -2.127 37.9 11.4 -15.7 0.5
H22 1.009 -1.862 -2.247 0.990 -1.879 -2.272 -12.0 -27.9 -26.7 0.7
H23 2.099 -3.207 0.873 2.028 -3.183 0.834 -22.1 10.5 -44.2 1.8
H24 1.411 -3.442 -0.734 1.418 -3.478 -0.762 -13.3 -30.8 -34.0 1.0

Sum of the work: 40.0 kcal/mol. Energy above the relaxed shape: 39.8 kcal/mol